## Calculated conformers (isolated molecules, atoms numbered as in the SMILES, hydrogens last, ±0.004 eV)

### CCCC(=O)O/N=C/c1ccc(OC)cc1

{"conformer": "1", "shape": "C1-C2-C3-C4 -70°; C2-C3-C4-O5 -15°; C3-C4-O6-N7 178°; C4-O6-N7-C8 -175°; N7-C8-C9-C10 -178°", "relative_energy_ev": 0.000}
{"conformer": "2", "shape": "C1-C2-C3-C4 70°; C2-C3-C4-O5 16°; C3-C4-O6-N7 -178°; C4-O6-N7-C8 178°; N7-C8-C9-C10 180°", "relative_energy_ev": 0.003}
{"conformer": "3", "shape": "C1-C2-C3-C4 -180°; C2-C3-C4-O5 6°; C3-C4-O6-N7 -179°; C4-O6-N7-C8 -178°; N7-C8-C9-C10 -180°", "relative_energy_ev": 0.007}
{"conformer": "4", "shape": "C1-C2-C3-C4 72°; C2-C3-C4-O5 5°; C3-C4-O6-N7 -1°; C4-O6-N7-C8 -179°; N7-C8-C9-C10 0°", "relative_energy_ev": 0.009}
{"conformer": "5", "shape": "C1-C2-C3-C4 179°; C2-C3-C4-O5 -1°; C3-C4-O6-N7 180°; C4-O6-N7-C8 179°; N7-C8-C9-C10 0°", "relative_energy_ev": 0.010}

### C(#Cc1[nH]nnc1COC1SCCS1)c1cccnc1

{"conformer": "1", "shape": "N6-C7-C8-O9 150°; C7-C8-O9-C10 -69°; C8-O9-C10-S11 -75°", "relative_energy_ev": 0.000}
{"conformer": "2", "shape": "N6-C7-C8-O9 113°; C7-C8-O9-C10 171°; C8-O9-C10-S11 -75°", "relative_energy_ev": 0.008}
{"conformer": "3", "shape": "N6-C7-C8-O9 113°; C7-C8-O9-C10 168°; C8-O9-C10-S11 -74°", "relative_energy_ev": 0.009}
{"conformer": "4", "shape": "N6-C7-C8-O9 115°; C7-C8-O9-C10 -68°; C8-O9-C10-S11 -74°", "relative_energy_ev": 0.039}
{"conformer": "5", "shape": "N6-C7-C8-O9 86°; C7-C8-O9-C10 73°; C8-O9-C10-S11 -173°", "relative_energy_ev": 0.042}

### C=C[C@@H](C#N)C[C@H](C=C)[C@H]1CO1

{"conformer": "1", "shape": "C1-C2-C3-C4 -4°; C2-C3-C6-C7 178°; C3-C6-C7-C8 -61°; C6-C7-C8-C9 114°; C6-C7-C10-C11 -138°", "relative_energy_ev": 0.000}
{"conformer": "2", "shape": "C1-C2-C3-C4 128°; C2-C3-C6-C7 68°; C3-C6-C7-C8 -174°; C6-C7-C8-C9 119°; C6-C7-C10-C11 -150°", "relative_energy_ev": 0.028}
{"conformer": "3", "shape": "C1-C2-C3-C4 130°; C2-C3-C6-C7 68°; C3-C6-C7-C8 -170°; C6-C7-C8-C9 -127°; C6-C7-C10-C11 -149°", "relative_energy_ev": 0.038}
{"conformer": "4", "shape": "C1-C2-C3-C4 -128°; C2-C3-C6-C7 -180°; C3-C6-C7-C8 -60°; C6-C7-C8-C9 115°; C6-C7-C10-C11 -138°", "relative_energy_ev": 0.050}
{"conformer": "5", "shape": "C1-C2-C3-C4 -4°; C2-C3-C6-C7 176°; C3-C6-C7-C8 -66°; C6-C7-C8-C9 -20°; C6-C7-C10-C11 -141°", "relative_energy_ev": 0.055}

### N[C@H]1CC[C@H](CC(=O)O)CC1

{"conformer": "1", "shape": "H12-N1-C2-C3 60°; C4-C5-C6-C7 69°; C5-C6-C7-O8 17°; C6-C7-O9-H22 -177°; N1 on C2 equatorial; C6 on C5 equatorial", "relative_energy_ev": 0.000}
{"conformer": "2", "shape": "H12-N1-C2-C3 60°; C4-C5-C6-C7 58°; C5-C6-C7-O8 -116°; C6-C7-O9-H22 -179°; N1 on C2 equatorial; C6 on C5 equatorial", "relative_energy_ev": 0.016}
{"conformer": "3", "shape": "H12-N1-C2-C3 60°; C4-C5-C6-C7 -65°; C5-C6-C7-O8 80°; C6-C7-O9-H22 179°; N1 on C2 equatorial; C6 on C5 equatorial", "relative_energy_ev": 0.056}
{"conformer": "4", "shape": "H12-N1-C2-C3 -60°; C4-C5-C6-C7 -180°; C5-C6-C7-O8 117°; C6-C7-O9-H22 0°; N1 on C2 equatorial; C6 on C5 equatorial", "relative_energy_ev": 0.251}
{"conformer": "5", "shape": "H12-N1-C2-C3 60°; C4-C5-C6-C7 -64°; C5-C6-C7-O8 86°; C6-C7-O9-H22 -1°; N1 on C2 equatorial; C6 on C5 equatorial", "relative_energy_ev": 0.261}